Bond dissociation enthalpies of CC(=O)OCCOC(C)=O (calculated, isolated molecules, 298.15 K, ±2 kJ/mol):

| bond | radicals formed | bond dissociation enthalpy (kJ/mol) |
| --- | --- | --- |
| C-C | [CH2]OC(C)=O + [CH2]OC(C)=O | 375 |
| C-O | CC([O])=O + [CH2]COC(C)=O | 377 |
| C-C | methyl radical, [CH3] + CC(=O)OCCO[C]=O | 396 |
| C-H | [CH2]C(=O)OCCOC(C)=O + hydrogen atom, [H] | 413 |
| C-H | CC(=O)O[CH]COC(C)=O + hydrogen atom, [H] | 416 |
| C-O | acetyl radical, C[C]=O + CC(=O)OCC[O] | 423 |